Geometry (calculated, gas phase, Å, at the energy minimum)

C=Cc1nccc(S(=O)(=O)Nc2ccccc2)c1/C=N/O, C14H13N3O3S:

34
C=Cc1nccc(S(=O)(=O)Nc2ccccc2)c1/C=N/O
C 1.57 -0.49 3.89
O -3.15 -0.91 0.42
H -1.14 -3.73 -2.00
O -1.57 -2.95 -2.34
C -0.05 1.13 -3.54
C 2.73 -0.61 3.14
H 1.62 -0.17 4.92
C -0.72 1.97 0.53
H -2.23 -0.74 -2.74
H -0.88 2.22 1.57
H -0.36 0.17 -3.93
S -2.06 -0.32 1.13
C -1.48 -0.79 -1.96
C 0.55 2.01 -4.35
C -0.30 1.40 -2.11
C 0.33 -0.79 3.33
C -1.20 0.77 0.02
C -0.99 0.46 -1.33
H 0.72 1.77 -5.39
H 3.69 -0.37 3.58
C 0.27 -1.20 2.00
H 0.34 3.77 0.03
C 1.43 -1.32 1.24
C 2.67 -1.03 1.82
N -0.99 -1.92 -1.61
H -0.58 -0.72 3.90
H -0.89 -2.06 0.54
O -2.26 0.39 2.34
H 3.57 -1.12 1.23
C -0.05 2.82 -0.33
H 0.88 2.97 -3.98
N 0.16 2.56 -1.62
H 1.37 -1.62 0.20
N -0.99 -1.53 1.40

Rotational constants (GHz): 0.393, 0.238, 0.212

C=Cc1nccc(S(=O)(=O)Nc2ccccc2)c1/C=N\O, C14H13N3O3S:

34
C=Cc1nccc(S(=O)(=O)Nc2ccccc2)c1/C=N\O
C -2.01 -1.82 -2.50
S 2.06 -1.15 0.79
H -1.69 3.03 1.51
H 0.35 -1.14 2.18
H -3.61 -2.05 -3.84
N -1.58 -2.62 0.64
O -2.27 -1.40 0.57
C -0.78 -1.11 -2.11
C -0.53 -2.61 -0.10
C -2.72 -1.49 -3.58
C 0.31 3.58 2.05
O 3.25 -0.39 0.71
C 0.86 0.86 2.02
H -1.19 0.60 1.44
H 0.10 4.64 2.07
C 1.87 1.76 2.34
O 2.08 -2.56 0.99
H 2.38 3.83 2.59
H 1.02 1.35 -3.25
N -0.38 -0.11 -2.90
C 1.11 -0.80 -0.67
C -0.69 2.68 1.74
C -0.42 1.31 1.71
H 2.44 0.78 -1.27
H -2.31 -2.65 -1.88
C -0.07 -1.50 -0.96
C 1.53 0.23 -1.49
C 0.74 0.54 -2.59
C 1.59 3.12 2.35
H -3.05 -1.58 1.10
N 1.15 -0.54 2.01
H 2.86 1.39 2.57
H 0.05 -3.52 -0.04
H -2.43 -0.66 -4.21

Rotational constants (GHz): 0.431, 0.242, 0.218

CO[C@@H]1[C@@H](CO)C[C@@H]2CCO[C@H](C)[C@@H]2[C@H]1NO, C12H23NO4:

40
CO[C@@H]1[C@@H](CO)C[C@@H]2CCO[C@H](C)[C@@H]2[C@H]1NO
H -1.53 1.58 1.00
H -1.85 2.62 -3.13
H 0.28 1.86 -3.28
H -2.59 0.24 -1.50
H 1.06 -0.54 -1.63
H 2.80 0.41 0.51
C 0.81 -1.87 2.99
C -2.07 0.32 2.64
H -1.42 -1.04 -1.76
H -2.30 1.17 3.27
H 2.80 -2.11 0.78
H 0.51 -2.19 3.99
C -1.61 -0.13 -1.18
H 3.52 1.75 -2.36
C -0.38 -1.27 2.29
H -0.41 0.27 -3.60
O -1.78 1.73 -3.48
H -1.21 -1.99 2.35
H -2.31 -1.31 0.45
H 0.66 1.01 0.96
C 0.82 0.38 -1.08
C -2.13 0.68 1.17
H 3.31 0.03 -1.93
H 2.36 0.75 -3.25
C -0.54 1.19 -3.04
C -0.24 -0.95 0.79
O 1.83 1.36 -1.34
O -0.77 -0.11 3.01
H 1.62 -1.15 3.08
C -1.62 -0.47 0.30
H 1.17 -2.74 2.45
C -0.54 0.90 -1.54
H -3.16 0.92 0.89
H 0.00 -1.89 0.27
N 2.18 -0.32 0.85
C 0.84 0.07 0.42
H -0.73 1.84 -1.02
O 2.58 -1.48 0.09
C 2.80 0.94 -2.27
H -2.79 -0.48 2.86

Rotational constants (GHz): 0.622, 0.395, 0.271

CO[C@@H]1[C@@H](CO)C[C@@H]2CCO[C@H](C)[C@H]2[C@H]1NO, C12H23NO4:

40
CO[C@@H]1[C@@H](CO)C[C@@H]2CCO[C@H](C)[C@H]2[C@H]1NO
O 2.48 0.23 0.52
H 3.26 -0.13 0.08
H -1.14 -1.40 3.19
H 2.35 -1.56 -2.81
H -2.20 -1.68 0.63
O -1.54 -2.22 -3.30
N 1.90 1.06 -0.51
C -1.14 -1.60 0.38
H -2.26 -0.26 2.45
H 2.51 0.21 -2.83
H -1.20 0.81 4.39
H 1.12 -1.32 -0.95
H 0.11 1.46 -1.37
C 1.91 -0.63 -3.18
H 0.56 -0.89 1.52
H -2.11 -3.04 -1.56
H -1.78 -0.52 -1.39
C -1.25 -2.50 -1.95
C -1.21 -0.46 2.64
H 1.97 1.99 -0.13
C -0.39 0.79 0.62
C -1.01 -1.25 -1.11
H -1.41 1.06 0.31
C -0.12 3.29 0.99
C -0.47 -0.57 1.31
H 0.18 4.04 1.72
H 0.41 0.47 3.72
H 1.10 1.73 1.88
C 0.05 1.90 1.58
H 1.90 -0.65 -4.26
O 0.56 -0.52 -2.76
H -0.85 -1.60 -3.59
H -0.70 -2.59 0.56
H -0.38 -3.16 -1.86
C 0.36 -0.64 -1.36
H 0.47 3.43 0.09
O -0.74 1.89 2.76
C -0.64 0.67 3.47
C 0.48 0.72 -0.66
H -1.16 3.45 0.75

Rotational constants (GHz): 0.719, 0.342, 0.275